Electron affinities of radicals, computed (gas phase, 298.15 K, ±2 kJ/mol)

| radical | anion | electron affinity (kJ/mol) |
| --- | --- | --- |
| [O]P(=O)(O)OC(CO)CCl | O=P([O-])(O)OC(CO)CCl | 472.3 |
| [O]P(=O)(O)OC(CO)CF | O=P([O-])(O)OC(CO)CF | 467.8 |
| [O]P(=O)(O)OC(CO)OC(F)(F)F | O=P([O-])(O)OC(CO)OC(F)(F)F | 496.8 |
| [O]P(=O)(O)OC(CO)Oc1ccccc1 | O=P([O-])(O)OC(CO)Oc1ccccc1 | 488.7 |
| [O]P(=O)(O)OC(CO)c1ccc(C(F)(F)F)cc1 | O=P([O-])(O)OC(CO)c1ccc(C(F)(F)F)cc1 | 487.9 |
| [O]P(=O)(O)OC(CO)c1ccco1 | O=P([O-])(O)OC(CO)c1ccco1 | 468.6 |